## Computed enthalpies of homolysis (gas phase, 298.15 K, some bonds left out, ±0.02 eV)

### CNc1ccnnc1Cl

| bond | radicals formed | enthalpy of homolysis (eV) |
| --- | --- | --- |
| C-H | CNc1c[c]nnc1Cl + hydrogen atom ([H]) | 4.738 |
| C-N | C[NH] + Clc1[c]ccnn1 | 4.617 |
| N-H | C[N]c1ccnnc1Cl + hydrogen atom ([H]) | 4.212 |
| C-H | [CH2]Nc1ccnnc1Cl + hydrogen atom ([H]) | 4.001 |
| C-N | methyl radical ([CH3]) + [NH]c1ccnnc1Cl | 3.441 |

### c1ccc(C2CCCC2c2ccccc2)cc1

| bond | radicals formed | enthalpy of homolysis (eV) |
| --- | --- | --- |
| C-H | [c]1ccc(C2CCCC2c2ccccc2)cc1 + hydrogen atom ([H]) | 4.895 |
| C-H | [c]1cccc(C2CCCC2c2ccccc2)c1 + hydrogen atom ([H]) | 4.873 |
| C-H | [c]1ccccc1C1CCCC1c1ccccc1 + hydrogen atom ([H]) | 4.840 |
| C-C | phenyl radical ([c]1ccccc1) + [CH]1CCCC1c1ccccc1 | 4.337 |
| C-H | [CH]1CC(c2ccccc2)C(c2ccccc2)C1 + hydrogen atom ([H]) | 4.173 |
| C-H | [CH]1CCC(c2ccccc2)C1c1ccccc1 + hydrogen atom ([H]) | 4.159 |
| C-H | c1ccc([C]2CCCC2c2ccccc2)cc1 + hydrogen atom ([H]) | 3.636 |